## Reaction enthalpies from bond strengths, computed (gas phase, 298.15 K, bond dissociation enthalpies in kcal/mol, ±0.5 kcal/mol)

CC(=O)c1ccc(CN)[nH]1 + water (O) → NCc1ccc(C(=O)O)[nH]1 + methane (C): ΔH -8.8 kcal/mol
  broken: C-C in CC(=O)c1ccc(CN)[nH]1 86.6, O-H in water (O) 118.6
  formed: C-O in NCc1ccc(C(=O)O)[nH]1 109.3, C-H in methane (C) 104.7